Relaxed molecules: calculated positions (Å); atoms in the order of the SMILES, hydrogens last

O1: at (3.236, -1.837, -1.138)
C2: at (3.010, -0.871, -1.821)
O3: at (3.941, -0.261, -2.574)
C4: at (1.720, -0.238, -1.930)
C5: at (0.610, 0.237, -1.948)
C6: at (-0.756, 0.748, -1.929)
C7: at (-1.669, -0.085, -1.014)
C8: at (-1.260, -0.005, 0.431)
C9: at (-0.320, -0.889, 0.960)
C10: at (0.088, -0.777, 2.284)
C11: at (-0.441, 0.218, 3.098)
C12: at (-1.380, 1.103, 2.580)
C13: at (-1.785, 0.992, 1.255)
H14: at (4.760, -0.755, -2.434)
H15: at (-1.145, 0.747, -2.948)
H16: at (-0.741, 1.785, -1.590)
H17: at (-1.653, -1.122, -1.351)
H18: at (-2.689, 0.282, -1.130)
H19: at (0.100, -1.662, 0.331)
H20: at (0.820, -1.468, 2.678)
H21: at (-0.125, 0.303, 4.128)
H22: at (-1.800, 1.877, 3.208)
H23: at (-2.520, 1.680, 0.857)

Bonds of each atom but hydrogen, with their lengths:
O1: C2 1.204
C2: O1 1.204, O3 1.344, C4 1.441
O3: C2 1.344, H14 0.967
C4: C2 1.441, C5 1.207
C5: C4 1.207, C6 1.459
C6: C5 1.459, C7 1.538, H15 1.091, H16 1.091
C7: C6 1.538, C8 1.504, H17 1.091, H18 1.090
C8: C7 1.504, C9 1.395, C13 1.396
C9: C8 1.395, C10 1.390, H19 1.081
C10: C9 1.390, C11 1.390, H20 1.081
C11: C10 1.390, C12 1.390, H21 1.081
C12: C11 1.390, C13 1.390, H22 1.082
C13: C8 1.396, C12 1.390, H23 1.083

Double bond: O1=C2
Triple bond: C4#C5
Aromatic bonds: C8:C9, C8:C13, C9:C10, C10:C11, C11:C12, C12:C13

SMILES: O=C(O)C#CCCc1ccccc1

---

O1: at (0.999, -3.512, -3.871)
C2: at (1.849, -2.828, -3.368)
O3: at (2.947, -2.414, -4.030)
C4: at (1.861, -2.346, -1.940)
C5: at (0.547, -2.551, -1.265)
C6: at (-0.072, -1.610, -0.542)
C7: at (-1.362, -1.880, 0.087)
N8: at (-2.052, -1.085, 0.813)
C9: at (-1.542, 0.186, 1.134)
C10: at (-0.535, 0.328, 2.091)
C11: at (-0.092, 1.592, 2.454)
C12: at (-0.652, 2.719, 1.864)
C13: at (-0.142, 4.080, 2.220)
F14: at (0.330, 4.128, 3.472)
F15: at (0.865, 4.462, 1.417)
F16: at (-1.090, 5.017, 2.114)
C17: at (-1.661, 2.583, 0.915)
C18: at (-2.113, 1.322, 0.559)
H19: at (2.882, -2.777, -4.922)
H20: at (2.647, -2.914, -1.433)
H21: at (2.169, -1.302, -1.918)
H22: at (0.086, -3.526, -1.382)
H23: at (0.362, -0.625, -0.425)
H24: at (-1.791, -2.860, -0.103)
H25: at (-0.116, -0.554, 2.554)
H26: at (0.684, 1.701, 3.198)
H27: at (-2.100, 3.462, 0.466)
H28: at (-2.910, 1.203, -0.161)

Bonds of each atom but hydrogen, with their lengths:
O1: C2 1.201
C2: O1 1.201, O3 1.347, C4 1.507
O3: C2 1.347, H19 0.965
C4: C2 1.507, C5 1.491, H20 1.094, H21 1.089
C5: C4 1.491, C6 1.338, H22 1.085
C6: C5 1.338, C7 1.460, H23 1.083
C7: C6 1.460, N8 1.279, H24 1.087
N8: C7 1.279, C9 1.407
C9: N8 1.407, C10 1.396, C18 1.395
C10: C9 1.396, C11 1.388, H25 1.081
C11: C10 1.388, C12 1.390, H26 1.081
C12: C11 1.390, C13 1.496, C17 1.392
C13: C12 1.496, F14 1.339, F15 1.343, F16 1.337
F14: C13 1.339
F15: C13 1.343
F16: C13 1.337
C17: C12 1.392, C18 1.386, H27 1.080
C18: C9 1.395, C17 1.386, H28 1.081

Double bonds: O1=C2, C5=C6, C7=N8
Aromatic bonds: C9:C10, C9:C18, C10:C11, C11:C12, C12:C17, C17:C18

SMILES: O=C(O)C/C=C/C=N\c1ccc(C(F)(F)F)cc1

---

O1: at (-1.552, 0.045, 0.461)
C2: at (-0.150, -0.138, 0.538)
C3: at (0.193, -1.545, 0.981)
Cl4: at (-0.466, -1.859, 2.613)
C5: at (0.405, 0.127, -0.849)
C6: at (0.193, 1.556, -1.284)
F7: at (0.920, 2.403, -0.453)
H8: at (-1.916, -0.118, 1.335)
H9: at (0.287, 0.572, 1.247)
H10: at (1.269, -1.690, 1.039)
H11: at (-0.252, -2.279, 0.314)
H12: at (1.473, -0.098, -0.870)
H13: at (-0.097, -0.532, -1.561)
H14: at (-0.854, 1.840, -1.207)
H15: at (0.548, 1.715, -2.301)

Bonds of each atom but hydrogen, with their lengths:
O1: C2 1.416, H8 0.961
C2: O1 1.416, C3 1.514, C5 1.517, H9 1.094
C3: C2 1.514, Cl4 1.788, H10 1.087, H11 1.087
Cl4: C3 1.788
C5: C2 1.517, C6 1.509, H12 1.092, H13 1.092
C6: C5 1.509, F7 1.392, H14 1.088, H15 1.089
F7: C6 1.392

SMILES: O[C@@H](CCl)CCF

---

O1: at (0.707, -2.416, -2.055)
C2: at (-0.134, -1.619, -1.709)
C3: at (-0.288, -0.316, -2.475)
O4: at (-0.967, 0.644, -1.663)
C5: at (-1.246, 1.803, -2.272)
F6: at (-2.053, 1.644, -3.326)
F7: at (-0.149, 2.422, -2.721)
F8: at (-1.845, 2.592, -1.402)
N9: at (-1.113, -1.874, -0.771)
C10: at (-1.131, -1.510, 0.446)
C11: at (-0.110, -0.774, 1.207)
C12: at (1.232, -0.698, 0.822)
C13: at (2.128, 0.042, 1.582)
C14: at (1.698, 0.710, 2.725)
C15: at (0.367, 0.627, 3.119)
C16: at (-0.529, -0.122, 2.369)
H17: at (0.707, 0.038, -2.736)
H18: at (-0.857, -0.516, -3.382)
H19: at (-2.032, -1.758, 1.003)
H20: at (1.586, -1.237, -0.044)
H21: at (3.166, 0.088, 1.287)
H22: at (2.401, 1.284, 3.311)
H23: at (0.031, 1.138, 4.010)
H24: at (-1.564, -0.195, 2.674)

Bonds of each atom but hydrogen, with their lengths:
O1: C2 1.209
C2: O1 1.209, C3 1.519, N9 1.380
C3: C2 1.519, O4 1.429, H17 1.088, H18 1.089
O4: C3 1.429, C5 1.339
C5: O4 1.339, F6 1.337, F7 1.337, F8 1.318
F6: C5 1.337
F7: C5 1.337
F8: C5 1.318
N9: C2 1.380, C10 1.270
C10: N9 1.270, C11 1.471, H19 1.088
C11: C10 1.471, C12 1.398, C16 1.397
C12: C11 1.398, C13 1.389, H20 1.080
C13: C12 1.389, C14 1.392, H21 1.080
C14: C13 1.392, C15 1.391, H22 1.080
C15: C14 1.391, C16 1.388, H23 1.081
C16: C11 1.397, C15 1.388, H24 1.081

Double bonds: O1=C2, N9=C10
Aromatic bonds: C11:C12, C11:C16, C12:C13, C13:C14, C14:C15, C15:C16

SMILES: O=C(COC(F)(F)F)/N=C\c1ccccc1

---

C1: at (0.736, 2.555, 1.276)
S2: at (-0.743, 1.615, 1.686)
O3: at (-1.884, 2.362, 1.115)
C4: at (-0.404, 0.253, 0.570)
C5: at (0.533, -0.720, 0.906)
C6: at (0.765, -1.771, 0.034)
C7: at (0.043, -1.847, -1.162)
C8: at (0.279, -2.938, -2.063)
N9: at (0.474, -3.817, -2.789)
C10: at (-0.909, -0.878, -1.480)
C11: at (-1.137, 0.177, -0.606)
H12: at (0.717, 2.770, 0.210)
H13: at (0.689, 3.474, 1.855)
H14: at (1.620, 1.981, 1.548)
H15: at (1.073, -0.662, 1.842)
H16: at (1.489, -2.537, 0.271)
H17: at (-1.464, -0.957, -2.403)
H18: at (-1.876, 0.941, -0.811)

Bonds of each atom but hydrogen, with their lengths:
C1: S2 1.800, H12 1.088, H13 1.087, H14 1.089
S2: C1 1.800, O3 1.478, C4 1.793
O3: S2 1.478
C4: S2 1.793, C5 1.392, C11 1.388
C5: C4 1.392, C6 1.385, H15 1.082
C6: C5 1.385, C7 1.399, H16 1.080
C7: C6 1.399, C8 1.434, C10 1.395
C8: C7 1.434, N9 1.157
N9: C8 1.157
C10: C7 1.395, C11 1.389, H17 1.080
C11: C4 1.388, C10 1.389, H18 1.083

Double bond: S2=O3
Triple bond: C8#N9
Aromatic bonds: C4:C5, C4:C11, C5:C6, C6:C7, C7:C10, C10:C11

SMILES: C[S@@](=O)c1ccc(C#N)cc1

---

N1: at (-4.161, 1.811, -2.919)
C2: at (-3.230, 1.288, -2.469)
C3: at (-2.078, 0.644, -1.908)
C4: at (-0.823, 1.249, -2.015)
C5: at (0.287, 0.626, -1.467)
C6: at (0.159, -0.601, -0.812)
C7: at (1.368, -1.234, -0.223)
N8: at (1.159, -2.321, 0.741)
C9: at (1.723, -1.049, 1.206)
C10: at (0.853, -0.239, 2.118)
C11: at (1.171, 1.228, 2.025)
O12: at (1.978, 1.725, 1.282)
O13: at (0.428, 1.951, 2.883)
C14: at (-1.095, -1.197, -0.709)
C15: at (-2.213, -0.581, -1.255)
H16: at (-0.728, 2.200, -2.518)
H17: at (1.257, 1.099, -1.529)
H18: at (2.209, -1.322, -0.901)
H19: at (1.887, -3.018, 0.645)
H20: at (2.782, -1.020, 1.427)
H21: at (0.961, -0.553, 3.156)
H22: at (-0.199, -0.375, 1.861)
H23: at (0.681, 2.873, 2.755)
H24: at (-1.183, -2.143, -0.194)
H25: at (-3.188, -1.041, -1.178)

Bonds of each atom but hydrogen, with their lengths:
N1: C2 1.159
C2: N1 1.159, C3 1.434
C3: C2 1.434, C4 1.397, C15 1.395
C4: C3 1.397, C5 1.386, H16 1.080
C5: C4 1.386, C6 1.397, H17 1.081
C6: C5 1.397, C7 1.486, C14 1.392
C7: C6 1.486, N8 1.468, C9 1.484, H18 1.084
N8: C7 1.468, C9 1.467, H19 1.012
C9: C7 1.484, N8 1.467, C10 1.498, H20 1.082
C10: C9 1.498, C11 1.504, H21 1.090, H22 1.091
C11: C10 1.504, O12 1.204, O13 1.346
O12: C11 1.204
O13: C11 1.346, H23 0.965
C14: C6 1.392, C15 1.388, H24 1.081
C15: C3 1.395, C14 1.388, H25 1.081

Double bond: C11=O12
Triple bond: N1#C2
Aromatic bonds: C3:C4, C3:C15, C4:C5, C5:C6, C6:C14, C14:C15

SMILES: N#Cc1ccc([C@@H]2N[C@@H]2CC(=O)O)cc1

---

C1: at (-1.447, 0.980, -2.801)
S2: at (-1.219, -0.017, -1.365)
O3: at (-0.612, -1.248, -1.765)
O4: at (-2.447, -0.022, -0.628)
C5: at (-0.054, 0.954, -0.463)
C6: at (0.804, 0.458, 0.425)
C7: at (0.983, -0.915, 0.916)
C8: at (-0.207, -1.758, 1.274)
C9: at (0.658, -1.200, 2.361)
N10: at (1.760, 1.454, 0.998)
O11: at (2.751, 0.995, 1.539)
O12: at (1.509, 2.643, 0.874)
H13: at (-0.501, 1.073, -3.327)
H14: at (-1.847, 1.948, -2.510)
H15: at (-2.169, 0.441, -3.412)
H16: at (-0.074, 2.018, -0.657)
H17: at (1.849, -1.423, 0.518)
H18: at (-1.190, -1.332, 1.148)
H19: at (-0.135, -2.807, 1.037)
H20: at (1.334, -1.854, 2.889)
H21: at (0.255, -0.388, 2.948)

Bonds of each atom but hydrogen, with their lengths:
C1: S2 1.763, H13 1.086, H14 1.087, H15 1.089
S2: C1 1.763, O3 1.430, O4 1.432, C5 1.765
O3: S2 1.430
O4: S2 1.432
C5: S2 1.765, C6 1.331, H16 1.082
C6: C5 1.331, C7 1.469, N10 1.495
C7: C6 1.469, C8 1.502, C9 1.508, H17 1.080
C8: C7 1.502, C9 1.497, H18 1.079, H19 1.078
C9: C7 1.508, C8 1.497, H20 1.079, H21 1.080
N10: C6 1.495, O11 1.219, O12 1.222
O11: N10 1.219
O12: N10 1.222

Double bonds: S2=O3, S2=O4, C5=C6, N10=O11

SMILES: CS(=O)(=O)/C=C(\C1CC1)[N+](=O)[O-]

---

C1: at (2.469, 1.854, 0.450)
C2: at (1.296, 1.207, 0.410)
C3: at (1.153, -0.155, -0.063)
C4: at (0.011, -0.859, -0.122)
O5: at (0.058, -2.165, -0.508)
C6: at (-1.336, -0.352, 0.304)
C7: at (-2.476, -0.707, -0.615)
O8: at (-2.453, -1.604, -1.427)
H9: at (2.535, 2.871, 0.805)
H10: at (3.384, 1.375, 0.127)
H11: at (0.413, 1.732, 0.750)
H12: at (2.050, -0.665, -0.389)
H13: at (-0.777, -2.368, -0.952)
H14: at (-1.334, 0.727, 0.442)
H15: at (-1.606, -0.785, 1.277)
H16: at (-3.390, -0.105, -0.488)

Bonds of each atom but hydrogen, with their lengths:
C1: C2 1.340, H9 1.079, H10 1.082
C2: C1 1.340, C3 1.449, H11 1.082
C3: C2 1.449, C4 1.343, H12 1.082
C4: C3 1.343, O5 1.363, C6 1.501
O5: C4 1.363, H13 0.967
C6: C4 1.501, C7 1.507, H14 1.088, H15 1.099
C7: C6 1.507, O8 1.210, H16 1.102
O8: C7 1.210

Double bonds: C1=C2, C3=C4, C7=O8

SMILES: C=C/C=C(/O)CC=O